Proton affinities, calculated (gas phase, 298.15 K, from a machine-learned potential, ±1.9 kJ/mol)

**O=C(NCO)OCBr**

ion formed,atom,proton affinity (kJ/mol)
OCNC(=[OH+])OCBr,O,840.6
O=C(NCO)[OH+]CBr,O,744.8

**CS(=O)N1CCN=N1**

ion formed,atom,proton affinity (kJ/mol)
CS(=[OH+])N1CCN=N1,O,881.7

**CC1CCC1CCO**

ion formed,atom,proton affinity (kJ/mol)
CC1CCC1CC[OH2+],O,809.5

**N#CCC=NCC=O**

ion formed,atom,proton affinity (kJ/mol)
N#CCC=[NH+]CC=O,N,885.1
[NH+]#CCC=NCC=O,N,784.6

**CN(C)C=CC#N**

ion formed,atom,proton affinity (kJ/mol)
CN(C)C=CC#[NH+],N,895.4
C[NH+](C)C=CC#N,N,863.9